Geometry, computed (isolated molecules, Å, at the energy minimum)

42
C12H22ClN3O2S2
C -0.6009 0.6609 -0.5395
H -4.4924 -0.8568 -1.3280
C 2.7490 0.1843 0.1878
H -2.3459 -0.8424 1.9611
H -0.1890 -0.9021 0.9085
O 2.7163 0.1453 -2.3892
N 2.3439 -2.1621 -0.6869
C -2.7058 -0.5524 -0.1804
C -4.2258 -0.5840 -0.3049
H -4.8862 0.3578 2.2100
H -0.1728 0.7108 1.6296
O 1.8250 2.1615 -1.2416
H 6.0872 0.1780 0.0081
N 0.4828 0.0960 -1.3531
H -4.6332 1.5248 -0.6020
H 0.5555 -0.9170 -1.3211
H -2.5216 1.2809 -1.3237
Cl 4.0463 1.9067 1.9100
S -2.8320 1.4920 1.7170
C -2.1592 -0.1047 1.1793
H -5.9982 0.5874 -0.0171
H 3.1523 -1.6819 1.1444
C -1.9747 0.3516 -1.1771
C -0.6712 0.0796 0.8933
H 5.3275 -0.4424 1.4776
H -1.8550 -0.1199 -2.1509
H -4.6113 -1.3802 0.3391
S 1.9688 0.7448 -1.3205
H 2.5477 -2.0048 -1.6681
H 2.0390 0.3784 0.9887
H -0.4302 1.7331 -0.5150
H 4.2461 1.6600 -0.3915
H 2.5622 -3.1279 -0.4847
H 4.6181 -1.0836 -1.2797
H -2.3407 -1.5770 -0.3224
H -5.1091 2.0525 1.7787
C 3.1868 -1.3085 0.1187
N 4.5942 -1.2876 -0.2842
C 5.1479 -0.1529 0.4420
C -4.9182 0.7202 0.0775
C -4.5906 1.1357 1.5024
C 4.0671 0.9463 0.4078

Structure: N[C@H]1NC[C@H](Cl)[C@H]1S(=O)(=O)N[C@H]1C[C@@H]2CCCS[C@@H]2C1

42
C12H22ClN3O2S2
H -1.9337 -1.6725 0.1314
H -1.1427 -4.2414 1.4069
C -1.3346 -2.5762 0.0277
H -3.6714 -2.8133 1.4942
H 1.1983 -1.1981 -0.9528
O -0.0693 -1.7557 2.0748
C -1.9615 -3.7204 0.8987
C 1.5903 3.7141 -1.2798
H -2.1110 -5.0576 -2.1057
H 3.1827 4.5874 0.8671
N -2.5956 -4.5569 -0.1102
C -1.6610 -4.6066 -1.2249
H -0.8703 0.2536 -0.1104
H 2.3596 2.1041 0.7713
C 2.1459 4.9302 0.8879
C 0.4889 1.1764 1.3119
H -0.2566 3.0386 -0.4329
C 1.5940 5.0458 -0.5284
H -0.7170 -5.1136 -0.9947
O 1.1223 -3.2955 0.5211
H -2.8193 -5.4675 0.2677
N -2.9143 -3.3456 1.9024
C 1.3033 2.3827 0.8559
S 1.1923 3.8094 1.9459
S 0.2517 -2.1895 0.7499
H 2.6178 3.3492 -1.3838
H -0.4528 1.5111 1.7493
C -1.3981 -3.1204 -1.4114
H 0.1329 1.1868 -2.0433
C 0.7704 2.6716 -0.5433
H 2.1969 5.7728 -1.0769
H 0.9973 0.5606 2.0471
N 0.8854 -0.9145 -0.0327
C 0.7367 1.2693 -1.1404
H -2.2482 -2.6639 -1.9082
Cl -0.0124 -2.8108 -2.4939
H 1.7577 0.9623 -1.3860
H 2.1262 5.8959 1.3906
C 0.2083 0.3887 0.0078
H -2.4669 -2.7907 2.6199
H 0.5760 5.4380 -0.4806
H 1.2017 3.8621 -2.2893

Structure: N[C@H]1NC[C@H](Cl)[C@@H]1S(=O)(=O)N[C@@H]1C[C@@H]2CCCS[C@H]2C1

42
C12H22ClN3O2S2
H -0.9492 -1.2147 -1.2558
H -1.2514 0.1674 -0.1990
H -2.3948 -0.1174 2.9609
S -1.9719 0.4220 -3.3388
N 1.1729 0.3401 0.7589
C 0.8888 -0.2788 -0.5350
O 1.6438 0.3566 3.1623
C -0.6009 -0.2167 -0.9832
H 0.7217 -0.6561 -3.2395
H -1.6669 -2.2211 3.7728
C -1.3758 1.5431 -4.6332
H 2.0691 1.0820 -4.4228
O 1.8825 -1.7358 1.8402
H 0.0354 0.2085 -5.5403
C -0.9895 0.2136 4.5922
H 2.6594 -0.0317 -1.8096
H 1.2138 -1.3124 -0.4438
C 1.6851 0.4265 -1.6508
C -0.6108 -1.9335 3.7323
N -0.3698 -1.0826 4.9077
N 0.1543 -3.1359 3.6411
H -1.8928 0.3720 5.1796
C -1.3536 0.1667 3.0902
Cl -1.2515 1.7734 2.3128
C 0.0315 1.2156 -5.1182
H 1.1274 -2.9653 3.4302
H -1.4209 2.5654 -4.2518
C 0.7629 0.3725 -2.8626
H 0.6319 -0.9406 4.9739
H 0.8078 1.2720 0.9046
H -2.0954 1.4605 -5.4463
H -0.5913 1.7281 -1.9132
H -0.9246 -1.4112 1.6101
H -0.2957 1.0264 4.7857
C 1.0834 1.3086 -4.0125
H 1.1259 2.3351 -3.6323
H 0.2887 1.9063 -5.9242
H 0.0736 -3.6605 4.5002
C -0.5078 -0.9737 2.5163
H 1.8523 1.4696 -1.3680
S 1.1891 -0.5193 2.1284
C -0.5870 0.6753 -2.2199

Structure: N[C@H]1NC[C@@H](Cl)[C@H]1S(=O)(=O)N[C@@H]1C[C@@H]2CCCS[C@H]2C1

47
C13H23F3N6O2
F 2.8839 0.6903 1.0213
H -0.3129 -1.2489 2.6517
H 0.3237 -0.1297 -2.6294
H 1.7732 2.7083 -2.9484
C -0.7957 0.2766 1.3153
C -0.2168 1.5030 -1.4890
H -2.2691 -1.6600 0.5496
H 0.6647 4.4480 -0.9270
C 0.0838 -1.7377 -0.8132
N 0.6997 4.3641 -3.5550
F 1.5031 1.5254 2.4466
N 1.4000 3.8480 -1.2910
O -1.6167 -4.0776 0.1929
C 0.5420 0.5101 0.5386
H 0.7682 -3.6808 -0.1503
H 0.2983 -4.5238 2.0671
H 1.5260 4.9340 -3.6768
H -1.6091 0.4069 0.6015
C 0.3457 -2.7733 0.2826
C 0.8758 -0.4382 -0.6684
N -0.4278 -3.8520 2.2802
N -1.0682 -0.9293 2.0664
H 0.3774 -2.1580 -1.7765
H -1.2489 1.1522 -1.3611
H 1.9310 -0.7132 -0.6021
C 0.3699 1.9027 -0.1361
H 2.4232 2.1295 -0.8012
O -3.3949 -3.5729 2.3646
H -0.9798 -1.5155 -0.9112
H -1.1854 -4.3579 2.7212
C 1.6377 2.7435 -0.3668
N -0.2826 2.6034 -2.4165
C -2.9164 -2.4604 2.3547
H -0.8647 1.1209 2.0040
H 1.0729 -2.3920 0.9950
C -1.7713 -2.0238 1.4531
H -2.4109 -4.3389 0.6737
C -0.8839 -3.2195 1.0588
H -0.6282 2.3066 -3.3203
C 1.6720 0.5314 1.5612
N 0.6895 0.4134 -1.8580
C 0.9607 3.3418 -2.5784
H -3.2997 -1.6643 3.0144
F 1.7403 -0.6048 2.2813
H 2.0101 3.1429 0.5739
H -0.0465 4.9625 -3.2214
H -0.3432 2.5067 0.4284

Structure: N[C@H]1NC[C@H]2[C@@H](N1)N[C@@H]1CC[C@](N)(O)[C@@H](C=O)NC[C@@]12C(F)(F)F

47
C13H23F3N6O2
C -0.1077 -0.9961 -1.2710
H 2.1989 -2.9626 0.8111
H -1.9490 0.5436 0.1155
C -0.5461 1.4358 -1.2771
C -0.0618 2.8534 -1.5735
H 0.2140 -1.4840 2.9855
C 0.1560 -4.5229 -0.4704
H 0.9838 -2.6890 -1.6730
C 1.3041 -0.4714 1.4414
C 0.8973 0.6723 0.5106
N -0.8442 4.4833 0.7352
C -1.3283 1.4456 0.0471
N 0.6319 -2.1840 -0.8704
H 0.7120 3.1529 -0.8605
C -0.0812 -3.0996 -0.0151
O 0.7566 -4.7980 -1.4804
C -1.7716 3.8545 -0.1930
H -0.2705 -5.3165 0.1611
H -1.3673 4.7973 1.5428
H -0.2286 -4.7087 2.1892
C 0.5408 0.3754 -0.9737
H -0.2063 3.7752 1.0822
N -2.2457 2.5484 0.2649
C 0.2162 -1.4596 1.8942
F 2.6599 -0.4647 -1.6514
N -0.2452 1.4484 1.0245
O 1.7200 -3.3556 1.5506
H -0.5595 1.1294 1.9298
H -0.9304 4.6644 -1.8278
H -0.2691 -3.5043 3.2700
H 2.1522 -0.9876 0.9987
H -1.1695 -2.9477 -0.0363
N -1.2219 3.7397 -1.5372
N -0.4598 -3.7303 2.3024
F 2.4305 1.6621 -1.7035
H -2.6483 4.4970 -0.2600
C 1.7678 0.5108 -1.8671
F 1.4262 0.4459 -3.1650
C 0.3676 -2.9214 1.4472
H -0.7805 -1.1171 1.6037
H -1.1880 1.1149 -2.0994
H -3.1049 2.3369 -0.2266
H 1.6980 0.0185 2.3342
H -0.3064 -1.0183 -2.3451
H 1.7646 1.3366 0.4885
H -1.0822 -1.0049 -0.7843
H 0.3755 2.9017 -2.5687

Structure: N[C@H]1NC[C@@H]2[C@H](N1)N[C@H]1CC[C@](N)(O)[C@H](C=O)NC[C@]12C(F)(F)F

43
C14H23F3N2O
C -2.0380 0.6938 -0.2267
H -0.0195 -0.8711 -3.4079
O 0.8972 0.7595 -2.5528
H -1.1475 0.7967 -2.5650
C -0.5381 0.5013 -0.5257
H 1.5138 0.1488 2.6847
C -0.3114 1.1118 -1.9229
C -2.4327 2.1720 -0.1735
H 2.2469 1.7191 1.1352
H 3.2296 -2.2298 1.4469
H 2.1413 0.5341 -0.1423
H -3.4838 2.2555 0.1075
C 1.3523 -1.5254 1.5700
H 1.9112 -1.2343 -1.0803
H -0.2723 0.8855 1.5360
H 1.7535 -0.8378 -3.4479
H 0.2809 3.2112 -0.3034
C 0.8829 -0.6284 -2.8298
C -0.5575 -3.0398 0.8920
H -0.7268 -1.0982 1.5066
H -2.6330 0.1793 -0.9857
F -0.4542 -3.5718 2.1202
H -1.8301 2.6553 1.8268
C 0.9436 -1.4030 -1.5367
C -0.0285 -1.6176 0.8453
F -1.8572 -3.0860 0.5667
N 1.8774 -0.1903 1.8049
H 1.1592 -1.9209 2.5728
H -1.1037 -1.4852 -0.9908
F 0.0742 -3.8832 0.0588
C -1.5748 2.9678 0.8095
C 0.2086 1.2331 0.6127
H -2.3500 2.6091 -1.1708
H 2.1394 -3.2599 0.7836
H -2.2782 0.2234 0.7322
N 2.3903 -2.2855 0.8859
H -1.8135 4.0297 0.7381
C 1.6848 0.8489 0.7923
C -0.0765 2.7341 0.6107
C -0.2004 -1.0228 -0.5776
H -0.3241 2.1958 -1.8850
H 0.4742 3.1981 1.4321
H 0.8908 -2.4724 -1.7465

Structure: N[C@H]1NC[C@H]2CCCC[C@@]23COCC[C@H]3[C@H]1C(F)(F)F